Bond dissociation enthalpies (computed, isolated molecules, 298.15 K, some bonds left out, ±0.5 kcal/mol)

C=CCOC(=O)C(N)CN

bond  radicals formed                              bond dissociation enthalpy (kcal/mol)
C-H   [CH]=CCOC(=O)C(N)CN + hydrogen atom ([H])    111.3
C-H   C=[C]COC(=O)C(N)CN + hydrogen atom ([H])     110.1
N-H   C=CCOC(=O)C([NH])CN + hydrogen atom ([H])    101.4
N-H   C=CCOC(=O)C(N)C[NH] + hydrogen atom ([H])    100.5
C-C   vinyl radical ([CH]=C) + [CH2]OC(=O)C(N)CN   99.7
C-O   C=CC[O] + NCC(N)[C]=O                        99.1
C-H   C=CCOC(=O)C(N)[CH]N + hydrogen atom ([H])    91.3
C-N   [CH2]C(N)C(=O)OCC=C + amino radical ([NH2])  87.5
C-C   C=CCO[C]=O + N[CH]CN                         85.5
C-H   C=C[CH]OC(=O)C(N)CN + hydrogen atom ([H])    83.4
C-N   C=CCOC(=O)[CH]CN + amino radical ([NH2])     81.6
C-H   C=CCOC(=O)[C](N)CN + hydrogen atom ([H])     78.9
C-C   C=CCOC(=O)[CH]N + [CH2]N                     64.8

C=CCOC(=O)C(N)NC(C)=O

bond  radicals formed                                  bond dissociation enthalpy (kcal/mol)
C-H   [CH]=CCOC(=O)C(N)NC(C)=O + hydrogen atom ([H])   111.1
C-H   C=[C]COC(=O)C(N)NC(C)=O + hydrogen atom ([H])    109.2
N-H   C=CCOC(=O)C(N)[N]C(C)=O + hydrogen atom ([H])    108.6
N-H   C=CCOC(=O)C([NH])NC(C)=O + hydrogen atom ([H])   101.1
C-O   C=CC[O] + CC(=O)NC(N)[C]=O                       100.5
C-C   vinyl radical ([CH]=C) + [CH2]OC(=O)C(N)NC(C)=O  98.8
C-H   [CH2]C(=O)NC(N)C(=O)OCC=C + hydrogen atom ([H])  97.2
C-N   C=CCOC(=O)C([NH])N + acetyl radical (C[C]=O)     96.4
C-C   C=CCOC(=O)C(N)N[C]=O + methyl radical ([CH3])    88.6
C-C   C=CCO[C]=O + CC(=O)N[CH]N                        85.2
C-H   C=C[CH]OC(=O)C(N)NC(C)=O + hydrogen atom ([H])   82.6
C-H   C=CCOC(=O)[C](N)NC(C)=O + hydrogen atom ([H])    81.1
C-N   C=CCOC(=O)[CH]N + CC([NH])=O                     77.8
C-O   allyl radical ([CH2]C=C) + CC(=O)NC(N)C([O])=O   74.4
C-N   C=CCOC(=O)[CH]NC(C)=O + amino radical ([NH2])    71.4

C=CCOC(=O)C(N)O

bond  radicals formed                            bond dissociation enthalpy (kcal/mol)
C-H   [CH]=CCOC(=O)C(N)O + hydrogen atom ([H])   111.7
C-H   C=[C]COC(=O)C(N)O + hydrogen atom ([H])    110.1
O-H   C=CCOC(=O)C(N)[O] + hydrogen atom ([H])    108.8
N-H   C=CCOC(=O)C([NH])O + hydrogen atom ([H])   103.1
C-O   C=CC[O] + NC(O)[C]=O                       101.7
C-C   vinyl radical ([CH]=C) + [CH2]OC(=O)C(N)O  100.0
C-C   C=CCO[C]=O + N[CH]O                        88.1
C-H   C=C[CH]OC(=O)C(N)O + hydrogen atom ([H])   85.3
C-O   C=CCOC(=O)[CH]N + hydroxyl radical ([OH])  80.1
C-H   C=CCOC(=O)[C](N)O + hydrogen atom ([H])    78.1
C-N   C=CCOC(=O)[CH]O + amino radical ([NH2])    75.5